Heats of reaction, calculated (isolated molecules, 298.15 K, ±0.02 eV):

reaction: heat of reaction (eV)
O=NCCCF + methane (C) = CCCF + CN=O: 0.142
O=NCCCF + chlorine (ClCl) = O=NC(Cl)CCF + hydrogen chloride (Cl): -1.213
O=NCCCF + chlorine (ClCl) = O=NCCC(F)Cl + hydrogen chloride (Cl): -1.349
O=NCCCF + methane (C) = CCF + CCN=O: 0.061
Oc1cncc(S)c1 + nitric acid (O[N+](=O)[O-]) = O=[N+]([O-])c1c(O)cncc1S + water (O): -1.144
Oc1cncc(S)c1 + chlorine (ClCl) = Oc1cnc(Cl)c(S)c1 + hydrogen chloride (Cl): -1.310
Oc1cncc(S)c1 + chlorine (ClCl) = Oc1cc(S)cnc1Cl + hydrogen chloride (Cl): -1.406
Oc1cncc(S)c1 + nitric acid (O[N+](=O)[O-]) = O=[N+]([O-])c1ncc(O)cc1S + water (O): -1.158